Calculated positions (Å), relaxed positions (Å), forces (kJ/mol/Å, ±0.9) and work on the way back, half of force times distance (kJ/mol), distorted molecules. Atoms in the order of the SMILES, hydrogens last

**C=C/C=C(\C(=O)C1CCC1)C1CC1**

atom x y z x0 y0 z0 Fx Fy Fz work
C1 0.609 0.757 -4.281 0.674 0.641 -4.222 384.2 -777.5 712.1 78.6
C2 0.176 0.706 -2.954 0.306 0.778 -2.941 294.3 210.6 -181.7 25.5
C3 1.023 0.015 -1.896 0.942 0.000 -1.894 -409.1 233.0 -303.8 14.5
C4 0.625 0.094 -0.648 0.687 0.019 -0.568 308.5 -346.0 174.8 29.5
C5 -0.245 1.001 0.006 -0.363 0.899 0.036 697.1 -2491.0 1329.2 105.9
O6 -0.644 1.833 -0.391 -0.704 1.953 -0.471 -1175.9 2706.7 -1217.4 246.4
C7 -1.036 0.346 1.409 -1.021 0.393 1.292 294.8 95.9 -226.1 17.7
C8 -1.938 -0.849 1.101 -1.941 -0.854 1.139 190.5 -310.4 305.6 6.3
C9 -2.936 -0.223 2.096 -2.921 -0.180 2.124 -202.9 -22.9 -231.1 -5.2
C10 -2.382 1.094 1.729 -2.232 1.171 1.834 601.6 159.5 732.3 89.7
C11 1.210 -0.903 0.267 1.416 -0.889 0.364 878.2 431.6 -70.4 90.1
C12 2.480 -0.203 1.309 2.464 -0.319 1.287 -194.9 -437.6 -444.5 31.8
C13 2.871 -1.221 0.061 2.863 -1.211 0.143 -410.4 316.7 252.8 13.6
H14 1.374 -0.137 -4.548 1.464 -0.042 -4.509 -162.2 235.0 15.9 4.2
H15 0.246 1.308 -4.946 0.200 1.210 -5.008 -289.1 425.6 -527.0 2.1
H16 -0.386 1.613 -2.696 -0.469 1.475 -2.664 -34.2 -86.5 41.4 8.1
H17 1.718 -0.646 -2.281 1.696 -0.703 -2.236 124.5 -140.3 -31.3 1.9
H18 -0.079 0.186 2.069 -0.268 0.214 2.059 -255.3 26.7 -21.9 24.6
H19 -1.457 -1.900 1.443 -1.530 -1.824 1.408 -131.1 195.3 -113.6 14.2
H20 -2.353 -0.852 0.123 -2.355 -0.906 0.132 -10.2 -17.6 -90.7 0.1
H21 -3.969 -0.296 1.799 -3.983 -0.263 1.907 -58.4 -51.6 16.7 0.5
H22 -2.833 -0.437 3.118 -2.740 -0.511 3.145 42.2 -46.9 108.7 5.2
H23 -2.036 1.843 2.753 -2.061 1.847 2.668 -156.6 -173.5 -253.6 12.4
H24 -2.602 1.774 1.036 -2.716 1.715 1.026 -165.6 189.7 -302.4 5.4
H25 0.685 -1.567 0.749 0.820 -1.685 0.792 -259.0 -336.8 228.9 7.3
H26 2.697 0.785 1.088 2.685 0.734 1.187 23.9 161.4 11.7 -3.7
H27 2.538 -0.687 2.234 2.528 -0.711 2.290 12.4 -0.4 127.4 3.5
H28 3.175 -2.167 0.410 3.199 -2.211 0.372 55.0 -82.6 -17.8 2.8
H29 3.343 -0.635 -0.714 3.359 -0.744 -0.695 8.0 -65.8 -24.4 3.4

Sum of the work: 836.2 kJ/mol. Energy above the relaxed shape: 820.7 kJ/mol

**C=C(C#CC)CO/C=C\C**

atom x y z x0 y0 z0 Fx Fy Fz work
C1 -0.367 -1.574 0.269 -0.367 -1.574 0.269 -3.8 14.7 -6.2 0.0
C2 0.649 -0.706 0.210 0.649 -0.706 0.210 48.2 26.9 -60.6 0.0
C3 1.899 -0.928 0.867 1.899 -0.928 0.867 -0.5 -5.2 3.9 0.0
C4 2.984 -1.044 1.388 2.984 -1.044 1.388 1.4 -0.1 0.4 0.0
C5 4.284 -1.212 2.028 4.284 -1.212 2.028 0.0 2.4 1.3 0.0
C6 0.630 0.586 -0.629 0.573 0.588 -0.565 -376.3 40.0 442.3 24.9
O7 -0.689 0.819 -1.151 -0.689 0.819 -1.151 57.5 -13.4 -54.0 0.0
C8 -1.630 1.313 -0.294 -1.630 1.313 -0.294 38.4 -4.0 5.3 0.0
C9 -2.916 1.406 -0.632 -2.916 1.406 -0.632 2.4 -1.6 -0.4 0.0
C10 -3.487 0.961 -1.939 -3.487 0.961 -1.939 1.6 0.5 -3.0 0.0
H11 -1.293 -1.368 -0.246 -1.293 -1.368 -0.246 1.1 -2.2 -3.8 0.0
H12 -0.274 -2.493 0.827 -0.274 -2.493 0.827 -0.9 4.1 8.0 0.0
H13 5.071 -1.304 1.281 5.071 -1.304 1.281 0.4 -0.1 -0.6 0.0
H14 4.296 -2.107 2.646 4.296 -2.107 2.646 -0.3 -0.8 0.4 0.0
H15 4.515 -0.357 2.661 4.515 -0.357 2.661 0.2 -1.0 -0.5 0.0
H16 1.295 0.563 -1.380 1.295 0.563 -1.380 212.6 -6.5 -265.5 0.0
H17 0.846 1.420 0.093 0.846 1.420 0.093 19.3 -52.7 -72.8 0.0
H18 -1.257 1.640 0.669 -1.257 1.640 0.669 0.6 1.0 3.8 0.0
H19 -3.574 1.843 0.106 -3.574 1.843 0.106 0.5 -0.9 0.3 0.0
H20 -2.714 0.535 -2.575 -2.714 0.535 -2.575 -1.2 0.3 1.4 0.0
H21 -4.264 0.211 -1.790 -4.264 0.211 -1.790 -1.2 -0.8 0.0 0.0
H22 -3.943 1.796 -2.472 -3.943 1.796 -2.472 0.1 -0.2 0.6 0.0

Sum of the work: 24.9 kJ/mol. Energy above the relaxed shape: 23.7 kJ/mol

**C[Si](C)(C)/C=C\C=N\OC(F)(F)F**

atom x y z x0 y0 z0 Fx Fy Fz work
C1 0.856 -2.029 -0.775 0.872 -2.068 -0.729 377.9 -52.6 224.0 9.2
Si2 -0.247 -0.896 -1.580 -0.273 -0.856 -1.572 -151.5 171.4 -15.7 5.3
C3 -1.119 -1.722 -2.972 -1.119 -1.690 -3.007 -41.6 129.2 -109.5 4.0
C4 0.692 0.582 -2.196 0.692 0.622 -2.182 53.0 83.3 -62.3 1.2
C5 -1.655 -0.285 -0.412 -1.634 -0.307 -0.395 137.8 98.5 323.0 3.1
C6 -1.532 0.337 0.897 -1.518 0.329 0.786 388.6 -266.8 -738.1 44.8
C7 -0.212 0.771 1.318 -0.244 0.710 1.364 -239.5 -14.0 92.9 6.4
N8 -0.229 1.361 2.439 -0.238 1.311 2.494 120.5 28.4 69.7 0.7
O9 1.155 1.619 2.788 1.105 1.588 2.854 -169.6 5.0 212.1 11.2
C10 1.078 2.203 4.071 1.119 2.234 4.052 167.5 -3.7 -112.6 4.4
F11 2.372 2.431 4.312 2.389 2.470 4.329 -34.8 -12.2 77.9 0.1
F12 0.483 3.383 3.963 0.466 3.387 4.013 -44.8 -54.1 75.3 2.2
F13 0.560 1.466 5.101 0.595 1.503 5.027 48.9 110.4 -201.0 10.3
H14 0.363 -2.859 -0.321 0.317 -2.922 -0.340 -50.8 -68.7 18.1 3.2
H15 1.512 -1.605 0.129 1.416 -1.621 0.103 -143.9 -47.9 -181.9 9.7
H16 1.651 -2.456 -1.448 1.609 -2.444 -1.440 -82.6 39.6 32.3 2.1
H17 -1.677 -2.582 -2.703 -1.692 -2.558 -2.677 -51.0 -80.0 33.0 -0.1
H18 -0.437 -1.990 -3.761 -0.391 -2.033 -3.743 46.1 -30.3 -20.2 1.5
H19 -1.812 -1.010 -3.486 -1.806 -1.009 -3.512 31.4 -40.5 57.3 -0.7
H20 1.236 1.074 -1.386 1.214 1.140 -1.377 -23.6 5.3 19.1 0.5
H21 0.013 1.356 -2.639 0.035 1.345 -2.667 61.0 -66.9 21.7 0.7
H22 1.525 0.350 -2.904 1.441 0.309 -2.913 -86.6 -2.8 18.2 3.6
H23 -2.655 -0.562 -0.683 -2.653 -0.526 -0.702 -50.6 -3.0 -12.3 0.0
H24 -2.378 0.548 1.349 -2.388 0.593 1.375 -340.3 113.7 266.3 7.7
H25 0.708 0.598 0.840 0.689 0.497 0.852 78.4 -41.1 -87.5 0.8

Sum of the work: 131.9 kJ/mol. Energy above the relaxed shape: 134.6 kJ/mol

**FC(F)(F)c1ccc(/C=C\[C@@H]2C[C@H]2Cl)cc1**

atom x y z x0 y0 z0 Fx Fy Fz work
F1 1.769 2.094 -4.372 1.769 2.094 -4.372 51.5 35.9 95.5 0.0
C2 2.194 1.817 -3.135 2.194 1.817 -3.135 111.7 173.2 27.5 0.0
F3 3.204 0.942 -3.258 3.204 0.942 -3.258 -31.9 109.2 31.5 0.0
F4 2.826 3.167 -2.532 2.721 2.941 -2.633 -174.2 -383.0 -172.1 61.1
C5 1.100 1.277 -2.266 1.100 1.277 -2.266 38.7 59.5 29.5 0.0
C6 1.254 1.309 -0.884 1.254 1.309 -0.884 2.5 -1.5 9.3 0.0
C7 0.272 0.773 -0.065 0.272 0.773 -0.065 1.7 -1.6 -2.1 0.0
C8 -0.877 0.191 -0.614 -0.877 0.191 -0.614 -0.7 0.2 -0.2 0.0
C9 -1.947 -0.380 0.216 -1.947 -0.380 0.216 -0.7 1.7 -3.1 0.0
C10 -1.800 -1.038 1.375 -1.800 -1.038 1.375 -0.2 -0.6 3.7 0.0
C11 -0.521 -1.379 2.024 -0.521 -1.379 2.024 -0.5 0.1 -4.1 0.0
C12 -0.500 -2.318 3.208 -0.500 -2.318 3.208 1.2 0.3 1.8 0.0
C13 -0.237 -0.867 3.411 -0.237 -0.867 3.411 -3.3 1.9 2.4 0.0
Cl14 1.388 -0.329 3.782 1.388 -0.329 3.782 0.2 -0.1 -0.1 0.0
C15 -1.024 0.193 -2.005 -1.024 0.193 -2.005 3.7 -1.1 -0.1 0.0
C16 -0.042 0.722 -2.830 -0.042 0.722 -2.830 -1.3 5.2 -11.0 0.0
H17 2.132 1.764 -0.448 2.132 1.764 -0.448 -1.1 2.5 -4.3 0.0
H18 0.388 0.833 1.008 0.388 0.833 1.008 -0.2 0.5 -0.8 0.0
H19 -2.951 -0.272 -0.177 -2.951 -0.272 -0.177 0.5 0.1 0.4 0.0
H20 -2.698 -1.380 1.878 -2.698 -1.380 1.878 1.3 0.3 -1.0 0.0
H21 0.347 -1.424 1.382 0.347 -1.424 1.382 0.1 -0.5 0.5 0.0
H22 0.340 -2.989 3.291 0.340 -2.989 3.291 0.9 -0.8 -0.3 0.0
H23 -1.445 -2.702 3.565 -1.445 -2.702 3.565 -0.9 -0.4 0.0 0.0
H24 -0.985 -0.259 3.897 -0.985 -0.259 3.897 1.8 -1.0 -0.9 0.0
H25 -1.917 -0.233 -2.443 -1.917 -0.233 -2.443 1.7 0.4 -0.3 0.0
H26 -0.165 0.711 -3.902 -0.165 0.711 -3.902 -2.3 0.1 -1.6 0.0

Sum of the work: 61.1 kJ/mol. Energy above the relaxed shape: 80.0 kJ/mol